**Geometry, computed (isolated molecules, Å, at the energy minimum)**

22
C11H9NO
H 1.184 2.558 1.178
C 0.494 1.686 -0.634
H -1.567 -0.644 2.788
H 0.558 -3.450 -0.576
C -0.122 1.613 -2.785
H -2.377 -2.917 2.240
C 0.624 -1.531 0.383
C -0.214 0.939 -1.531
O 1.011 2.786 -1.266
C 0.772 1.637 0.786
C 0.025 -0.708 1.336
C -1.521 -2.506 1.721
H -0.560 1.314 -3.721
H -0.742 0.027 -1.321
H 1.485 -1.189 -0.172
C 0.631 2.719 -2.564
C 0.541 0.635 1.650
C -1.068 -1.229 2.028
N -0.960 -3.294 0.801
H 0.738 0.830 2.697
C 0.101 -2.797 0.157
H 0.968 3.520 -3.196
SMILES: C(=C/c1ccco1)/c1ccncc1

22
C11H9NO
H -3.043 -3.338 0.850
N -3.214 -2.845 -1.138
H -1.423 -0.494 -2.747
H 3.286 3.532 -0.586
C 3.182 2.682 1.477
C 2.309 1.643 1.922
C 0.524 0.291 0.687
C -1.659 -1.779 0.359
O 1.913 2.025 -0.242
H -3.201 -2.178 -3.081
H 0.287 -0.262 1.586
C 1.559 1.277 0.842
C -0.121 0.045 -0.467
H 3.918 3.213 2.051
C -2.660 -2.692 0.070
H 2.241 1.217 2.908
H 0.151 0.622 -1.342
C -1.174 -0.949 -0.657
C -1.751 -1.105 -1.917
C -2.750 -2.051 -2.105
H -1.269 -1.725 1.365
C 2.897 2.869 0.165
SMILES: C(=C\c1ccco1)/c1ccncc1

26
C13H12S
H -1.176 0.829 -3.288
H 0.515 0.453 1.575
H 0.466 4.367 -1.524
H -0.703 1.606 2.080
C 0.085 3.360 -1.429
C 1.902 -3.875 0.974
S 0.366 -3.815 1.720
H -0.294 3.130 -3.532
C 0.052 -2.225 1.125
H 2.524 -4.748 1.079
H 1.116 -0.834 -0.148
H 3.081 -2.561 -0.266
C -0.838 1.376 -2.419
C 2.169 -2.725 0.286
H -2.498 0.015 1.735
H -1.293 -0.225 -1.063
C -1.226 -1.596 1.442
C -0.473 1.464 -0.027
C -1.478 -0.281 1.519
C -0.903 0.779 -1.162
C -0.487 0.826 1.348
H 0.349 3.309 0.697
C 1.112 -1.782 0.368
C -0.343 2.666 -2.557
H -2.044 -2.278 1.644
C 0.018 2.763 -0.177
SMILES: C(=C/c1cccs1)/Cc1ccccc1

26
C13H12S
C -2.402 -0.730 -0.659
C -1.956 -1.698 -2.820
C -1.381 -1.487 -0.086
C -1.047 -1.347 1.372
S 2.122 1.886 2.633
H 3.662 3.970 0.138
C -0.649 -2.349 -0.902
H -0.357 -3.131 -2.878
H 1.943 2.282 -0.935
C 0.563 0.500 0.764
H -2.180 -1.783 -3.873
H 3.781 3.669 2.744
C 3.166 3.116 2.055
C -0.027 -0.284 1.674
H -3.488 -0.243 -2.443
C -2.690 -0.834 -2.015
H -0.680 -2.303 1.756
C 1.551 1.528 1.044
H 0.308 0.387 -0.284
C 3.085 3.252 0.699
H -2.974 -0.054 -0.035
H 0.150 -2.937 -0.470
H -1.957 -1.128 1.937
C -0.933 -2.456 -2.260
C 2.160 2.342 0.122
H 0.231 -0.168 2.722
SMILES: C(=C\c1cccs1)/Cc1ccccc1